Computed conformers of CO[C@@H]1CC[C@]1(/C=N/O)NO (gas phase, atoms numbered as in the SMILES, hydrogens last, ±0.004 eV)

conformer: shape | relative energy (eV)
1: C1-O2-C3-C4 -69°; C5-C6-C7-N8 6°; C7-N8-O9-H21 180°; C5-C6-N10-O11 -173°; C6-N10-O11-H23 85°; hydrogen bond O11-H···O2 2.10 Å | 0.000
2: C1-O2-C3-C4 180°; C5-C6-C7-N8 18°; C7-N8-O9-H21 178°; C5-C6-N10-O11 55°; C6-N10-O11-H23 124° | 0.009
3: C1-O2-C3-C4 -73°; C5-C6-C7-N8 86°; C7-N8-O9-H21 -178°; C5-C6-N10-O11 -176°; C6-N10-O11-H23 83°; hydrogen bond O11-H···O2 2.11 Å | 0.032
4: C1-O2-C3-C4 -74°; C5-C6-C7-N8 59°; C7-N8-O9-H21 180°; C5-C6-N10-O11 86°; C6-N10-O11-H23 -124° | 0.071